Tautomers (computed, isolated molecules, 298.15 K, ±0.5 kcal/mol)

tautomer A: tautomer B, ΔH (A to B) (kcal/mol), ΔG (A to B) (kcal/mol)
CCc1cccnc1C(C)=O: C=C(O)c1ncccc1CC, 9.9, 10.8
Nc1nc2ccc(Cl)cc2[nH]1: Nc1nc2cc(Cl)ccc2[nH]1, 0.0, 0.0
Nc1nc2ccc(Cl)cc2[nH]1: N=c1[nH]c2ccc(Cl)cc2[nH]1, 6.8, 6.4
CC(=O)C1CCCC(O)C1: C=C(O)C1CCCC(O)C1, 11.3, 11.8
CC(=O)C1CCCC(O)C1: CC(O)=C1CCCC(O)C1, 11.2, 11.2
C=CC(OC=CN)N(C)C: C=CC(OCC=N)N(C)C, 1.0, 1.2
C#CCC(O)=CC(=C)C: C#CC=C(O)C=C(C)C, -6.5, -6.9
C#CCC(O)=CC(=C)C: C#CCC(=O)CC(=C)C, -6.4, -6.8
C#CCC(O)=CC(=C)C: C#CC=C(O)CC(=C)C, -3.5, -3.7
C#CCC(O)=CC(=C)C: C#CCC(=O)C=C(C)C, -9.1, -10.3